Conformers (computed, gas phase, atoms numbered as in the SMILES, hydrogens last, ±0.4 kJ/mol)

C=C[C@H](O)/C=C/c1ccccc1

| conformer | shape | energy above the lowest (kJ/mol) |
| --- | --- | --- |
| 1 | C1-C2-C3-O4 4°; C2-C3-O4-H17 -173°; C2-C3-C5-C6 -120°; C5-C6-C7-C8 -8° | 0.0 |
| 2 | C1-C2-C3-O4 144°; C2-C3-O4-H17 -179°; C2-C3-C5-C6 -119°; C5-C6-C7-C8 177° | 2.1 |
| 3 | C1-C2-C3-O4 142°; C2-C3-O4-H17 -179°; C2-C3-C5-C6 -121°; C5-C6-C7-C8 6° | 2.2 |
| 4 | C1-C2-C3-O4 -125°; C2-C3-O4-H17 -169°; C2-C3-C5-C6 -123°; C5-C6-C7-C8 171° | 2.3 |
| 5 | C1-C2-C3-O4 -5°; C2-C3-O4-H17 -61°; C2-C3-C5-C6 134°; C5-C6-C7-C8 15° | 3.4 |

C=C[C@H](O)/C=C\c1ccccc1

| conformer | shape | energy above the lowest (kJ/mol) |
| --- | --- | --- |
| 1 | C1-C2-C3-O4 141°; C2-C3-O4-H17 174°; C2-C3-C5-C6 -109°; C5-C6-C7-C8 -144° | 0.0 |
| 2 | C1-C2-C3-O4 -114°; C2-C3-O4-H17 52°; C2-C3-C5-C6 -108°; C5-C6-C7-C8 -140° | 1.3 |
| 3 | C1-C2-C3-O4 3°; C2-C3-O4-H17 -179°; C2-C3-C5-C6 -112°; C5-C6-C7-C8 -140° | 1.3 |
| 4 | C1-C2-C3-O4 -2°; C2-C3-O4-H17 -71°; C2-C3-C5-C6 -143°; C5-C6-C7-C8 -36° | 2.0 |
| 5 | C1-C2-C3-O4 11°; C2-C3-O4-H17 52°; C2-C3-C5-C6 -136°; C5-C6-C7-C8 -40° | 3.0 |

C=C[C@H](O)/C=C/c1ccco1

| conformer | shape | energy above the lowest (kJ/mol) |
| --- | --- | --- |
| 1 | C1-C2-C3-O4 -121°; C2-C3-O4-H16 53°; C2-C3-C5-C6 117°; C5-C6-C7-C8 -180° | 0.0 |
| 2 | C1-C2-C3-O4 -124°; C2-C3-O4-H16 -168°; C2-C3-C5-C6 -121°; C5-C6-C7-C8 -178° | 3.3 |
| 3 | C1-C2-C3-O4 -118°; C2-C3-O4-H16 48°; C2-C3-C5-C6 -115°; C5-C6-C7-C8 179° | 3.8 |
| 4 | C1-C2-C3-O4 10°; C2-C3-O4-H16 52°; C2-C3-C5-C6 -113°; C5-C6-C7-C8 178° | 4.7 |
| 5 | C1-C2-C3-O4 133°; C2-C3-O4-H16 -56°; C2-C3-C5-C6 -118°; C5-C6-C7-C8 179° | 5.8 |

C=C[C@H](O)/C=C\c1ccco1

| conformer | shape | energy above the lowest (kJ/mol) |
| --- | --- | --- |
| 1 | C1-C2-C3-O4 7°; C2-C3-O4-H16 59°; C2-C3-C5-C6 -85°; C5-C6-C7-C8 -174° | 0.0 |
| 2 | C1-C2-C3-O4 3°; C2-C3-O4-H16 177°; C2-C3-C5-C6 -95°; C5-C6-C7-C8 -174° | 0.5 |
| 3 | C1-C2-C3-O4 -121°; C2-C3-O4-H16 54°; C2-C3-C5-C6 -91°; C5-C6-C7-C8 -178° | 0.5 |
| 4 | C1-C2-C3-O4 -1°; C2-C3-O4-H16 170°; C2-C3-C5-C6 -158°; C5-C6-C7-C8 168° | 0.7 |

C=C[C@H](O)CCl

| conformer | shape | energy above the lowest (kJ/mol) |
| --- | --- | --- |
| 1 | C1-C2-C3-O4 4°; C2-C3-O4-H11 -176°; C2-C3-C5-Cl6 -177° | 0.0 |
| 2 | C1-C2-C3-O4 -5°; C2-C3-O4-H11 -70°; C2-C3-C5-Cl6 66° | 2.6 |
| 3 | C1-C2-C3-O4 -120°; C2-C3-O4-H11 -70°; C2-C3-C5-Cl6 65° | 5.1 |
| 4 | C1-C2-C3-O4 -120°; C2-C3-O4-H11 49°; C2-C3-C5-Cl6 -68° | 5.8 |
| 5 | C1-C2-C3-O4 136°; C2-C3-O4-H11 180°; C2-C3-C5-Cl6 180° | 6.3 |